## Reaction enthalpies from bond strengths (calculated, isolated molecules, 298.15 K, bond dissociation enthalpies in kcal/mol, machine-learned potential, ±0.5 kcal/mol)

CCc1cocc1C1CC1 + O → CCO + c1cc(C2CC2)co1; broken C-C in CCc1cocc1C1CC1 109.0, O-H in O 118.6; formed C-O in CCO 93.9, C-H in c1cc(C2CC2)co1 119.6; ΔH 227.6 - 213.5 = 14.1 kcal/mol